# Calculated bond strengths (gas phase, 298.15 K, from a machine-learned potential, ±2 kJ/mol)

## COC=CSC

bond: radicals formed; bond dissociation enthalpy (kJ/mol)
C-O: [CH3] (methyl radical) + CSC=C[O]; 217
C-O: C[O] (methoxy radical) + [CH]=CSC; 413
C-S: [CH]=COC + C[S]; 349
C-S: COC=C[S] + [CH3] (methyl radical); 253
C-H: [CH2]OC=CSC + [H] (hydrogen atom); 406
C-H: CO[C]=CSC + [H] (hydrogen atom); 450
C-H: COC=[C]SC + [H] (hydrogen atom); 419
C-H: [CH2]SC=COC + [H] (hydrogen atom); 386

## Nc1ccc(F)o1

C-N: [NH2] (amino radical) + Fc1cc[c]o1; 465
C-F: Nc1cc[c]o1 + [F] (fluorine atom); 545
N-H: [NH]c1ccc(F)o1 + [H] (hydrogen atom); 321
C-H: Nc1[c]cc(F)o1 + [H] (hydrogen atom); 504
C-H: Nc1c[c]c(F)o1 + [H] (hydrogen atom); 509

## NC(=O)C=C=CCS

C-N: [NH2] (amino radical) + O=[C]C=C=CCS; 416
C-C: N[C]=O + [CH]=C=CCS; 326
C-C: [CH]=C=CC(N)=O + [CH2]S; 300
C-S: [CH2]C=C=CC(N)=O + [SH] (sulfanyl radical); 259
N-H: [NH]C(=O)C=C=CCS + [H] (hydrogen atom); 468
C-H: NC(=O)[C]=C=CCS + [H] (hydrogen atom); 384
C-H: NC(=O)C=C=[C]CS + [H] (hydrogen atom); 365
C-H: NC(=O)C=C=C[CH]S + [H] (hydrogen atom); 353
S-H: NC(=O)C=C=CC[S] + [H] (hydrogen atom); 366

## COC(=O)COC(=O)C(N)F

C-O: [CH3] (methyl radical) + NC(F)C(=O)OCC([O])=O; 377
C-O: C[O] (methoxy radical) + NC(F)C(=O)OC[C]=O; 421
C-C: CO[C]=O + [CH2]OC(=O)C(N)F; 381
C-O: [CH2]C(=O)OC + NC(F)C([O])=O; 357
C-O: COC(=O)C[O] + NC(F)[C]=O; 426
C-C: COC(=O)CO[C]=O + N[CH]F; 380
C-N: COC(=O)COC(=O)[CH]F + [NH2] (amino radical); 370
C-F: COC(=O)COC(=O)[CH]N + [F] (fluorine atom); 407
C-H: [CH2]OC(=O)COC(=O)C(N)F + [H] (hydrogen atom); 419
C-H: COC(=O)[CH]OC(=O)C(N)F + [H] (hydrogen atom); 393
C-H: COC(=O)COC(=O)[C](N)F + [H] (hydrogen atom); 368
N-H: COC(=O)COC(=O)C([NH])F + [H] (hydrogen atom); 442

## c1cc(NCC23CCCCC2CCNC3)c2sncc2c1

C-N: [c]1cccc2cnsc12 + [NH]CC12CCCCC1CCNC2; 435
C-N: [NH]c1cccc2cnsc12 + [CH2]C12CCCCC1CCNC2; 303
C-C: [CH2]Nc1cccc2cnsc12 + C1CCC2CCNC[C]2C1; 333
C-H: [c]1cc(NCC23CCCCC2CCNC3)c2sncc2c1 + [H] (hydrogen atom); 471
C-H: [c]1ccc2cnsc2c1NCC12CCCCC1CCNC2 + [H] (hydrogen atom); 469
N-H: c1cc([N]CC23CCCCC2CCNC3)c2sncc2c1 + [H] (hydrogen atom); 364
C-H: [CH](Nc1cccc2cnsc12)C12CCCCC1CCNC2 + [H] (hydrogen atom); 363
C-H: [CH]1CCCC2CCNCC12CNc1cccc2cnsc12 + [H] (hydrogen atom); 416
C-H: [CH]1CCC2CCNCC2(CNc2cccc3cnsc23)C1 + [H] (hydrogen atom); 409
C-H: [CH]1CCC2(CNc3cccc4cnsc34)CNCCC2C1 + [H] (hydrogen atom); 411
C-H: [CH]1CCCC2(CNc3cccc4cnsc34)CNCCC12 + [H] (hydrogen atom); 413
C-H: c1cc(NCC23CCCC[C]2CCNC3)c2sncc2c1 + [H] (hydrogen atom); 395
C-H: [CH]1CNCC2(CNc3cccc4cnsc34)CCCCC12 + [H] (hydrogen atom); 415
C-H: [CH]1CC2CCCCC2(CNc2cccc3cnsc23)CN1 + [H] (hydrogen atom); 389
N-H: c1cc(NCC23CCCCC2CC[N]C3)c2sncc2c1 + [H] (hydrogen atom); 400
C-H: [CH]1NCCC2CCCCC12CNc1cccc2cnsc12 + [H] (hydrogen atom); 394
C-H: [c]1nsc2c(NCC34CCCCC3CCNC4)cccc12 + [H] (hydrogen atom); 458
C-H: [c]1ccc(NCC23CCCCC2CCNC3)c2sncc12 + [H] (hydrogen atom); 478

## c1nc2c(o1)CCNC2

C-H: [c]1nc2c(o1)CCNC2 + [H] (hydrogen atom); 495
C-H: [CH]1CNCc2ncoc21 + [H] (hydrogen atom); 361
C-H: [CH]1Cc2ocnc2CN1 + [H] (hydrogen atom); 387
N-H: c1nc2c(o1)CC[N]C2 + [H] (hydrogen atom); 403
C-H: [CH]1NCCc2ocnc21 + [H] (hydrogen atom); 347